Distorted molecules: calculated positions (nm) and forces (kJ/mol/nm, ±9); atoms in the order of the SMILES, hydrogens last

# C=C[C@H](CC#N)N/C=C\C(=C)C

Energy above the relaxed shape: 52.3 kJ/mol

atom x y z Fx Fy Fz
C1 0.0512 -0.2944 -0.1374 5001 1630 -2068
C2 -0.0467 -0.2862 -0.0572 -3200 15 2680
C3 -0.0629 -0.1791 0.0484 -674 -182 77
C4 -0.2083 -0.1254 0.0454 491 1943 -748
C5 -0.2350 -0.0526 -0.0850 566 -1857 3522
N6 -0.2502 0.0053 -0.1813 -324 1276 -2227
N7 0.0330 -0.0725 0.0340 64 -331 297
C8 0.0455 0.0136 0.1419 144 -120 213
C9 0.0817 0.1436 0.1433 -628 -12 1144
C10 0.1008 0.2387 0.0359 1041 -803 -603
C11 0.1433 0.3619 0.0640 -261 782 -1179
C12 0.0956 0.1925 -0.1079 -1681 -684 154
H13 0.0617 -0.3718 -0.2104 -30 -242 -271
H14 0.1396 -0.2167 -0.1305 -1808 -1625 -214
H15 -0.1273 -0.3608 -0.0616 251 348 87
H16 -0.0556 -0.2242 0.1500 358 222 -580
H17 -0.2783 -0.2038 0.0546 -788 -867 141
H18 -0.2223 -0.0534 0.1298 45 -487 -735
H19 0.0313 -0.0280 -0.0562 -93 -37 -87
H20 0.0302 -0.0383 0.2375 139 324 -336
H21 0.0888 0.1849 0.2451 69 -117 -538
H22 0.1604 0.4332 -0.0182 14 -339 592
H23 0.1515 0.3956 0.1641 127 307 700
H24 -0.0109 0.1596 -0.1304 1146 158 60
H25 0.1643 0.1095 -0.1309 -200 303 211
H26 0.1153 0.2737 -0.1750 232 397 -295

Bond to hydrogen, length, relaxed length, force on H away from its neighbour:
C1–H13 0.1069 0.1081 357
C1–H14 0.1179 0.1081 -2439
C2–H15 0.1099 0.1085 -424
C3–H16 0.1114 0.1094 -595
C4–H17 0.1055 0.1089 1179
C4–H18 0.1118 0.1091 -874
N7–H19 0.1006 0.1008 63
C8–H20 0.1099 0.1084 -465
C9–H21 0.1101 0.1083 -537
C11–H22 0.1101 0.1080 -659
C11–H23 0.1059 0.1082 769
C12–H24 0.1137 0.1092 -1131
C12–H25 0.1102 0.1093 -397
C12–H26 0.1072 0.1087 528

# CC(=O)N/C=C/C=C/C=C\C(F)F

Energy above the relaxed shape: 34.1 kJ/mol

atom x y z Fx Fy Fz
C1 0.1172 -0.4461 0.2719 -696 -988 1286
C2 0.0884 -0.2987 0.2780 751 -830 -1463
O3 0.0944 -0.2352 0.3788 -289 801 1123
N4 0.0656 -0.2428 0.1541 -311 1053 288
C5 0.0395 -0.1081 0.1358 33 310 2677
C6 0.0151 -0.0466 0.0216 120 698 33
C7 -0.0111 0.0948 0.0151 -586 260 -1040
C8 -0.0401 0.1584 -0.1022 33 -345 840
C9 -0.0744 0.2964 -0.1066 -63 1970 -1494
C10 -0.1002 0.3739 -0.2186 15 -901 1761
C11 -0.1056 0.3202 -0.3545 -768 1253 -1067
F12 -0.2311 0.3437 -0.4126 889 -130 517
F13 -0.0160 0.3878 -0.4337 -212 -220 118
H14 0.0223 -0.5004 0.3056 1324 566 -457
H15 0.1474 -0.4832 0.1738 -109 113 82
H16 0.1977 -0.4666 0.3466 -707 39 -607
H17 0.0694 -0.2981 0.0728 48 -806 -646
H18 0.0369 -0.0517 0.2316 101 -532 -737
H19 0.0183 -0.1052 -0.0658 -80 -308 -1201
H20 -0.0185 0.1535 0.1063 198 -233 34
H21 -0.0411 0.1055 -0.1949 121 -514 -333
H22 -0.0702 0.3508 -0.0136 -104 7 263
H23 -0.1213 0.4803 -0.2105 74 -264 99
H24 -0.0872 0.2167 -0.3649 221 -998 -75

Bond to hydrogen, length, relaxed length, force on H away from its neighbour:
C1–H14 0.1144 0.1089 -1501
C1–H15 0.1091 0.1088 -142
C1–H16 0.1117 0.1086 -922
N4–H17 0.0984 0.1004 989
C5–H18 0.1112 0.1081 -907
C6–H19 0.1053 0.1084 1166
C7–H20 0.1087 0.1085 -111
C8–H21 0.1067 0.1083 543
C9–H22 0.1078 0.1083 226
C10–H23 0.1088 0.1081 -265
C11–H24 0.1056 0.1087 1024